Reaction energies (computed, gas phase, 298.15 K, ±1.7 to 5 kJ/mol)

| reaction | ΔH (kJ/mol) |
| --- | --- |
| BrC1COO1 + ClCl ⇌ ClC1(Br)COO1 + Cl | -112.9 |
| BrC1COO1 ⇌ c1coo1 + Br | 75.4 |
| BrC1COO1 + ClCl ⇌ ClC1OOC1Br + Cl | -127.4 |
| BrC1COO1 + Cl ⇌ ClC1COO1 + Br | 4.4 |
| O=C(c1ccccc1)c1ccccc1OC(F)(F)F + O[N+](=O)[O-] ⇌ O=C(c1ccccc1)c1ccc([N+](=O)[O-])cc1OC(F)(F)F + O | -116.2 |
| O=C(c1ccccc1)c1ccccc1OC(F)(F)F + C ⇌ Cc1ccccc1OC(F)(F)F + O=Cc1ccccc1 | 20.0 |
| O=C(c1ccccc1)c1ccccc1OC(F)(F)F + NO ⇌ ON=C(c1ccccc1)c1ccccc1OC(F)(F)F + O | -39.7 |
| O=C(c1ccccc1)c1ccccc1OC(F)(F)F + ClCl ⇌ O=C(c1ccc(Cl)cc1)c1ccccc1OC(F)(F)F + Cl | -121.3 |
| NC[N+](=O)[O-] + 3 [H][H] ⇌ NCN + 2 O | -434.3 |
| NC[N+](=O)[O-] + ClCl ⇌ NC(Cl)[N+](=O)[O-] + Cl | -113.3 |
| O=C1CC(c2ccccc2)CCN1O + O[N+](=O)[O-] ⇌ O=C1CC(c2cccc([N+](=O)[O-])c2)CCN1O + O | -126.0 |
| O=C1CC(c2ccccc2)CCN1O + ClCl ⇌ O=C1CC(c2ccccc2)CC(Cl)N1O + Cl | -130.7 |
| O=C1CC(c2ccccc2)CCN1O + ClCl ⇌ O=C1CC(c2cccc(Cl)c2)CCN1O + Cl | -123.8 |
| O=C1CC(c2ccccc2)CCN1O + O[N+](=O)[O-] ⇌ O=C1CC(c2ccccc2[N+](=O)[O-])CCN1O + O | -113.4 |
| FC=COCc1ccncc1 + O ⇌ OC(F)COCc1ccncc1 | -88.5 |
| FC=COCc1ccncc1 + BrBr ⇌ FC(Br)C(Br)OCc1ccncc1 | -127.9 |
| FC=COCc1ccncc1 + O ⇌ OC(CF)OCc1ccncc1 | -80.2 |
| FC=COCc1ccncc1 + C=CC=C ⇌ FC1CC=CCC1OCc1ccncc1 | -192.5 |
| O=C(Cc1ccco1)N=CC1CO1 + [H][H] ⇌ O=C(Cc1ccco1)NCC1CO1 | -149.7 |
| O=C(Cc1ccco1)N=CC1CO1 + O ⇌ O=C(Cc1ccco1)N=CC(O)CO | -95.7 |
| O=C(Cc1ccco1)N=CC1CO1 + ClCl ⇌ O=C(Cc1cc(Cl)co1)N=CC1CO1 + Cl | -105.7 |
| O=C(Cc1ccco1)N=CC1CO1 + C ⇌ C=NC(=O)Cc1ccco1 + CC1CO1 | 32.0 |
| CC(=O)CSc1cc(CN)ccn1 + CO ⇌ COC(C)(O)CSc1cc(CN)ccn1 | -45.5 |
| CC(=O)CSc1cc(CN)ccn1 + CN ⇌ CN=C(C)CSc1cc(CN)ccn1 + O | -2.2 |
| CC(=O)CSc1cc(CN)ccn1 + ClCl ⇌ CC(=O)CSc1nccc(CN)c1Cl + Cl | -120.3 |
| CC(=O)CSc1cc(CN)ccn1 + O[N+](=O)[O-] ⇌ CC(=O)CSc1cc(CN)c([N+](=O)[O-])cn1 + O | -114.0 |
| COC(=O)C1CC(C(C)C)CCC1=O + ClCl ⇌ COC(=O)C1CC(Cl)(C(C)C)CCC1=O + Cl | -140.0 |
| COC(=O)C1CC(C(C)C)CCC1=O + C ⇌ CC + CCC1CCC(=O)C(C(=O)OC)C1 | 12.6 |
| COC(=O)C1CC(C(C)C)CCC1=O + ClCl ⇌ COC(=O)C1CC(C(C)CCl)CCC1=O + Cl | -122.2 |
| COC(=O)C1CC(C(C)C)CCC1=O + O ⇌ COC(=O)C1CC(C(C)C)CCC1(O)O | -45.9 |